# Isomers, calculated (isolated molecules, 298.15 K, from a machine-learned potential, ±0.011 eV)

## C5H9NO4S

isomer: relative enthalpy (eV)
- CS(=O)(=O)COC(=O)/C=C/N: 0.150
- CS(=O)(=O)COC(=O)/C=C\N: 0.000

## C14H21N3S

- C=C(NC[C@@H]1CCN[C@H]2NCC[C@H]12)c1ccsc1: 0.176
- C=C(NC[C@@H]1CCN[C@H]2NCC[C@@H]12)c1ccsc1: 0.061
- C=C(NC[C@@H]1CCN[C@@H]2NCC[C@@H]12)c1ccsc1: 0.057
- C=C(NC[C@@H]1CCN[C@@H]2NCC[C@H]12)c1ccsc1: 0.000